## Conformers, computed (isolated molecules, atoms numbered as in the SMILES, hydrogens last, machine-learned potential, ±0.004 eV)

### O=C(Cc1ccc(Cl)cc1)[C@@H](O)CCl

conformer,shape,relative energy (eV)
1,O1-C2-C3-C4 125°; C2-C3-C4-C5 119°; O1-C2-C11-O12 3°; C2-C11-O12-H22 2°; C2-C11-C13-Cl14 -51°; hydrogen bond O12-H···O1 1.99 Å,0.000
2,O1-C2-C3-C4 101°; C2-C3-C4-C5 116°; O1-C2-C11-O12 -172°; C2-C11-O12-H22 77°; C2-C11-C13-Cl14 -71°,0.015
3,O1-C2-C3-C4 99°; C2-C3-C4-C5 -70°; O1-C2-C11-O12 168°; C2-C11-O12-H22 174°; C2-C11-C13-Cl14 178°,0.022
4,O1-C2-C3-C4 10°; C2-C3-C4-C5 104°; O1-C2-C11-O12 2°; C2-C11-O12-H22 1°; C2-C11-C13-Cl14 -52°; hydrogen bond O12-H···O1 1.99 Å,0.035
5,O1-C2-C3-C4 -82°; C2-C3-C4-C5 -130°; O1-C2-C11-O12 5°; C2-C11-O12-H22 -5°; C2-C11-C13-Cl14 87°; hydrogen bond O12-H···O1 1.95 Å,0.040

### N#Cc1ccc(/C=C\C(=O)CS)cc1

conformer,shape,relative energy (eV)
1,C5-C6-C7-C8 33°; C7-C8-C9-O10 -133°; C8-C9-C11-S12 -150°; C9-C11-S12-H21 -39°,0.000
2,C5-C6-C7-C8 22°; C7-C8-C9-O10 -22°; C8-C9-C11-S12 76°; C9-C11-S12-H21 60°,0.012
3,C5-C6-C7-C8 142°; C7-C8-C9-O10 129°; C8-C9-C11-S12 -76°; C9-C11-S12-H21 -63°,0.020
4,C5-C6-C7-C8 147°; C7-C8-C9-O10 -6°; C8-C9-C11-S12 72°; C9-C11-S12-H21 58°,0.027
5,C5-C6-C7-C8 147°; C7-C8-C9-O10 -35°; C8-C9-C11-S12 -75°; C9-C11-S12-H21 67°,0.057